**Heats of reaction, calculated (isolated molecules, 298.15 K, ±4 kJ/mol)**

| reaction | heat of reaction (kJ/mol) | Gibbs energy of reaction (kJ/mol) |
| --- | --- | --- |
| CSCNC(=O)c1cccc(C=O)c1 + O[N+](=O)[O-] ⇌ CSCNC(=O)c1cc(C=O)cc([N+](=O)[O-])c1 + O | -116 | -110 |
| CSCNC(=O)c1cccc(C=O)c1 + O ⇌ CSCN + O=Cc1cccc(C(=O)O)c1 | 23 | 14 |